**Computed electron affinities of radicals (isolated molecules, 298.15 K, from a machine-learned potential, ±0.5 kcal/mol)**

| radical | anion | electron affinity (kcal/mol) |
| --- | --- | --- |
| CO[C]1CC([N+](=O)[O-])OC1=O | CO[C-]1CC([N+](=O)[O-])OC1=O | 45.1 |
| CN(C)c1csc(C[O])n1 | CN(C)c1csc(C[O-])n1 | 56.4 |